**Enthalpies of homolysis (calculated, gas phase, 298.15 K, some bonds left out, ±2 kJ/mol)**

**CCc1nnc(C)[nH]1**

bond: radicals formed, enthalpy of homolysis (kJ/mol)
C-C: methyl radical ([CH3]) + [CH2]c1nnc(C)[nH]1, 331.2
C-C: ethyl radical ([CH2]C) + Cc1nn[c][nH]1, 461.6
C-C: CCc1nn[c][nH]1 + methyl radical ([CH3]), 467.4
C-H: [CH2]Cc1nnc(C)[nH]1 + hydrogen atom ([H]), 424.0
C-H: C[CH]c1nnc(C)[nH]1 + hydrogen atom ([H]), 369.1
C-H: [CH2]c1nnc(CC)[nH]1 + hydrogen atom ([H]), 383.5

**CCc1nnc(CO)o1**

C-C: methyl radical ([CH3]) + [CH2]c1nnc(CO)o1, 336.3
C-C: ethyl radical ([CH2]C) + OCc1nn[c]o1, 484.2
C-C: CCc1nn[c]o1 + [CH2]O, 458.9
C-O: [CH2]c1nnc(CC)o1 + hydroxyl radical ([OH]), 344.0
C-H: [CH2]Cc1nnc(CO)o1 + hydrogen atom ([H]), 431.2
C-H: C[CH]c1nnc(CO)o1 + hydrogen atom ([H]), 371.3
C-H: CCc1nnc([CH]O)o1 + hydrogen atom ([H]), 345.9
O-H: CCc1nnc(C[O])o1 + hydrogen atom ([H]), 449.9

**CCc1nnc(CO)s1**

C-C: methyl radical ([CH3]) + [CH2]c1nnc(CO)s1, 331.9
C-C: ethyl radical ([CH2]C) + OCc1nn[c]s1, 446.1
C-C: CCc1nn[c]s1 + [CH2]O, 427.2
C-O: [CH2]c1nnc(CC)s1 + hydroxyl radical ([OH]), 344.1
C-H: [CH2]Cc1nnc(CO)s1 + hydrogen atom ([H]), 426.3
C-H: C[CH]c1nnc(CO)s1 + hydrogen atom ([H]), 366.6
C-H: CCc1nnc([CH]O)s1 + hydrogen atom ([H]), 336.7
O-H: CCc1nnc(C[O])s1 + hydrogen atom ([H]), 445.2

**CCc1nnc[nH]1**

C-C: methyl radical ([CH3]) + [CH2]c1nnc[nH]1, 333.5
C-C: ethyl radical ([CH2]C) + [c]1nnc[nH]1, 464.4
C-H: [CH2]Cc1nnc[nH]1 + hydrogen atom ([H]), 424.0
C-H: C[CH]c1nnc[nH]1 + hydrogen atom ([H]), 370.8
C-H: CCc1nn[c][nH]1 + hydrogen atom ([H]), 493.9
N-H: CCC1=NN=C[N]1 + hydrogen atom ([H]), 418.4